Effects of one substituent (computed, isolated molecules)

**Length of the C-C bond**

| substituent | molecule | length of the C-C bond (Å) |
| --- | --- | --- |
| fluoro | CC(=O)C=C=CCF | 1.495 |
| methylthio | CSCC=C=CC(C)=O | 1.500 |
| H | CC=C=CC(C)=O | 1.502 |
| trifluoromethyl | CC(=O)C=C=CCC(F)(F)F | 1.502 |
| ethyl | CCCC=C=CC(C)=O | 1.504 |
| carboxymethyl | CC(=O)C=C=CCCC(=O)O | 1.507 |
| isopropenyl | C=C(C)CC=C=CC(C)=O | 1.510 |
| 4-aminophenyl | CC(=O)C=C=CCc1ccc(N)cc1 | 1.513 |

| substituent | molecule | length of the C-C bond (Å) |
| --- | --- | --- |
| bromo | C=CCC(=O)Br | 1.507 |
| methoxymethyl | C=CCC(=O)COC | 1.510 |
| H | C=CCC=O | 1.510 |
| propargyl | C#CCC(=O)CC=C | 1.516 |
| methylthio | C=CCC(=O)SC | 1.516 |
| 2-hydroxyethyl | C=CCC(=O)CCO | 1.517 |
| benzyl | C=CCC(=O)Cc1ccccc1 | 1.520 |
| ethyl | C=CCC(=O)CC | 1.520 |

**Length of the C=O bond**

| substituent | molecule | length of the C=O bond (Å) |
| --- | --- | --- |
| acetyl | CC(=O)CC(=O)NCCc1ccccc1 | 1.217 |
| acetoxy | CC(=O)OCC(=O)NCCc1ccccc1 | 1.219 |
| methylsulfonyl | CS(=O)(=O)CC(=O)NCCc1ccccc1 | 1.221 |
| dimethylphosphino | CP(C)CC(=O)NCCc1ccccc1 | 1.222 |
| formyl | O=CCC(=O)NCCc1ccccc1 | 1.222 |
| acetamido | CC(=O)NCC(=O)NCCc1ccccc1 | 1.223 |
| carboxy | O=C(O)CC(=O)NCCc1ccccc1 | 1.231 |
| sulfooxy | O=C(COS(=O)(=O)O)NCCc1ccccc1 | 1.231 |